**Computed effects of one substituent (gas phase, 298.15 K, from a machine-learned potential, ±0.5 kcal/mol)**

**Bond dissociation enthalpy**

substituent	molecule	product	bond dissociation enthalpy (kcal/mol)
formyl	O=CC(O)(O)C[SiH3]	O=C[C](O)C[SiH3] + [OH]	78.6
carboxy	O=C(O)C(O)(O)C[SiH3]	O=C(O)[C](O)C[SiH3] + [OH]	82.5
4-cyanophenyl	N#Cc1ccc(C(O)(O)C[SiH3])cc1	N#Cc1ccc([C](O)C[SiH3])cc1 + [OH]	86.0
2-oxopropyl	CC(=O)CC(O)(O)C[SiH3]	CC(=O)C[C](O)C[SiH3] + [OH]	99.0
H	OC(O)C[SiH3]	[OH] + O[CH]C[SiH3]	99.3
propargyl	C#CCC(O)(O)C[SiH3]	C#CC[C](O)C[SiH3] + [OH]	99.4

substituent	molecule	product	bond dissociation enthalpy (kcal/mol)
2-hydroxyethyl	CC(=O)CC(Br)CCCO	CC(=O)C[CH]CCCO + [Br]	68.3
dimethylphosphino	CC(=O)CC(Br)CP(C)C	CC(=O)C[CH]CP(C)C + [Br]	69.4
chloromethyl	CC(=O)CC(Br)CCCl	CC(=O)C[CH]CCCl + [Br]	70.6
4-nitrophenyl	CC(=O)CC(Br)Cc1ccc([N+](=O)[O-])cc1	CC(=O)C[CH]Cc1ccc([N+](=O)[O-])cc1 + [Br]	70.6
hydroxy	CC(=O)CC(Br)CO	CC(=O)C[CH]CO + [Br]	70.8
H	CC(=O)CC(C)Br	C[CH]CC(C)=O + [Br]	71.0

**Deprotonation enthalpy**

substituent	molecule	product	deprotonation enthalpy (kcal/mol)
chloromethyl	O=C(O)CC(O)CCl	O=C(O)[CH-]C(O)CCl	352.5
4-pyridyl	O=C(O)CC(O)c1ccncc1	O=C(O)[CH-]C(O)c1ccncc1	352.6
ethynyl	C#CC(O)CC(=O)O	C#CC(O)[CH-]C(=O)O	356.8
2-furyl	O=C(O)CC(O)c1ccco1	O=C(O)[CH-]C(O)c1ccco1	357.3
hydroxy	O=C(O)CC(O)O	O=C(O)[CH-]C(O)O	357.5
propargyl	C#CCC(O)CC(=O)O	C#CCC(O)[CH-]C(=O)O	358.1
propynyl	CC#CC(O)CC(=O)O	CC#CC(O)[CH-]C(=O)O	359.2
H	O=C(O)CCO	O=C(O)[CH-]CO	362.2